## Computed conformers of C#CC[C@H]1C[C@H]1CCO (isolated molecules, atoms numbered as in the SMILES, hydrogens last, ±0.4 kJ/mol)

| conformer | shape | energy above the lowest (kJ/mol) |
| --- | --- | --- |
| 1 | C2-C3-C4-C5 -151°; C5-C6-C7-C8 -90°; C6-C7-C8-O9 63°; C7-C8-O9-H21 -52° | 0.0 |
| 2 | C2-C3-C4-C5 -157°; C5-C6-C7-C8 162°; C6-C7-C8-O9 64°; C7-C8-O9-H21 -173° | 1.6 |
| 3 | C2-C3-C4-C5 -151°; C5-C6-C7-C8 -87°; C6-C7-C8-O9 -62°; C7-C8-O9-H21 -66° | 3.0 |
| 4 | C2-C3-C4-C5 -162°; C5-C6-C7-C8 157°; C6-C7-C8-O9 178°; C7-C8-O9-H21 -61° | 3.2 |
| 5 | C2-C3-C4-C5 -152°; C5-C6-C7-C8 -83°; C6-C7-C8-O9 180°; C7-C8-O9-H21 -179° | 3.7 |